# Geometry, calculated (gas phase, Å, at the energy minimum)

21
C6H12N2O
C -1.2680 -1.0078 0.9285
O 0.1334 0.7921 -2.2504
H -0.1375 -3.2020 -0.0189
C -1.0143 2.4939 -1.0340
H 1.1919 2.0579 0.5245
H -0.5221 3.4668 -0.9976
N -0.0169 -1.1329 0.2010
C 0.9114 -0.1381 0.6222
H 0.7469 -2.6938 1.4352
H -1.5379 2.3618 -0.0871
H 1.8342 -0.2186 -1.1575
H -1.7057 -0.0280 0.7446
H 1.1730 -0.1451 1.6824
H -1.7170 2.4755 -1.8609
H -1.1376 -1.1331 2.0140
C 0.0235 1.4199 -1.2207
C 0.5532 -2.4605 0.3778
C 0.9434 1.1851 -0.0656
N 2.0198 0.2058 -0.2471
H -1.9647 -1.7669 0.5782
H 1.4909 -2.5318 -0.1688

Structure: CC(=O)[C@@H]1N[C@@H]1N(C)C